## Computed enthalpies of homolysis (gas phase, 298.15 K, machine-learned potential, ±1.9 kJ/mol)

### [SiH3]c1ccn[nH]1

{"bond": "C-Si", "radicals_formed": "[SiH3] + [c]1ccn[nH]1", "enthalpy_of_homolysis_kj_per_mol": 447}
{"bond": "Si-H", "radicals_formed": "[SiH2]c1ccn[nH]1 + [H]", "enthalpy_of_homolysis_kj_per_mol": 378}
{"bond": "C-H", "radicals_formed": "[SiH3]c1[c]cn[nH]1 + [H]", "enthalpy_of_homolysis_kj_per_mol": 503}
{"bond": "C-H", "radicals_formed": "[SiH3]c1c[c]n[nH]1 + [H]", "enthalpy_of_homolysis_kj_per_mol": 492}
{"bond": "N-H", "radicals_formed": "[SiH3]C1=CC=N[N]1 + [H]", "enthalpy_of_homolysis_kj_per_mol": 464}

### c1cc(C2CC2)n[nH]1

{"bond": "C-C", "radicals_formed": "[c]1cc[nH]n1 + [CH]1CC1", "enthalpy_of_homolysis_kj_per_mol": 496}
{"bond": "C-H", "radicals_formed": "[c]1cc(C2CC2)n[nH]1 + [H]", "enthalpy_of_homolysis_kj_per_mol": 499}
{"bond": "C-H", "radicals_formed": "[c]1c[nH]nc1C1CC1 + [H]", "enthalpy_of_homolysis_kj_per_mol": 504}
{"bond": "C-H", "radicals_formed": "c1cc([C]2CC2)n[nH]1 + [H]", "enthalpy_of_homolysis_kj_per_mol": 424}
{"bond": "C-H", "radicals_formed": "[CH]1CC1c1cc[nH]n1 + [H]", "enthalpy_of_homolysis_kj_per_mol": 454}
{"bond": "N-H", "radicals_formed": "C1=CC(C2CC2)=N[N]1 + [H]", "enthalpy_of_homolysis_kj_per_mol": 427}

### c1cc(C2CO2)[nH]n1

{"bond": "C-C", "radicals_formed": "[c]1ccn[nH]1 + [CH]1CO1", "enthalpy_of_homolysis_kj_per_mol": 489}
{"bond": "C-H", "radicals_formed": "[c]1cc(C2CO2)[nH]n1 + [H]", "enthalpy_of_homolysis_kj_per_mol": 491}
{"bond": "C-H", "radicals_formed": "[c]1cn[nH]c1C1CO1 + [H]", "enthalpy_of_homolysis_kj_per_mol": 505}
{"bond": "C-H", "radicals_formed": "c1cc([C]2CO2)[nH]n1 + [H]", "enthalpy_of_homolysis_kj_per_mol": 414}
{"bond": "C-H", "radicals_formed": "[CH]1OC1c1ccn[nH]1 + [H]", "enthalpy_of_homolysis_kj_per_mol": 435}
{"bond": "N-H", "radicals_formed": "C1=N[N]C(C2CO2)=C1 + [H]", "enthalpy_of_homolysis_kj_per_mol": 445}